# Computed torsional profiles of NCc1cc(=O)c2ccccc2o1 (isolated molecules, the rest relaxed at each angle, atoms numbered as in the SMILES, hydrogens last, machine-learned potential, ±0.4 kJ/mol)

N1-C2-C3-C4 angle (degrees): torsional energy (kJ/mol)
0: 0
60: 9
120: 3
180: 15
240: 3
300: 9